## Computed geometry (gas phase, Å, at the energy minimum)

### CC(C)[SiH2]C[N+](=O)[O-], C4H11NO2Si

19
CC(C)[SiH2]C[N+](=O)[O-]
O 2.243 1.125 2.495
H -1.066 0.854 1.943
O 2.697 0.492 0.470
H -1.763 1.264 -2.234
H -0.542 -1.574 -1.627
H -2.559 0.089 -1.194
C 0.090 -0.684 -1.656
H 0.113 -0.333 -2.689
H 0.242 1.251 -0.747
N 2.118 0.372 1.542
H 1.532 -1.561 1.066
C -1.826 0.898 -1.208
C 1.147 -0.740 1.666
H 1.105 -0.972 -1.384
H -2.208 1.708 -0.586
H -1.413 -1.395 1.127
C -0.455 0.408 -0.733
H 1.106 -1.013 2.716
Si -0.560 -0.191 1.032

Rotational constants (GHz): 2.825, 1.003, 0.901

### CSCN(C=O)Cc1ccc(F)cc1, C10H12FNOS

26
CSCN(C=O)Cc1ccc(F)cc1
H 2.010 -0.223 -1.587
H -3.005 2.903 -2.660
H -0.874 -0.881 -1.265
F 3.631 -3.486 1.025
H 0.608 1.502 -0.731
C 1.317 -0.799 1.677
C 2.860 -2.404 0.827
H 2.164 -2.405 2.848
C -1.531 -0.054 -0.994
C 1.273 -0.180 0.425
H 3.440 -2.234 -1.220
S -1.632 0.994 -2.468
C -1.825 0.832 1.256
H -2.857 0.490 1.090
C -2.849 2.176 -1.868
H 0.722 -0.398 2.487
H -2.518 -0.455 -0.769
H -2.482 2.689 -0.982
C 2.841 -1.819 -0.423
N -1.031 0.617 0.175
H -3.793 1.680 -1.649
C 2.037 -0.699 -0.615
C 2.113 -1.916 1.887
O -1.464 1.340 2.299
C 0.372 1.007 0.211
H 0.473 1.723 1.024

Rotational constants (GHz): 1.149, 0.309, 0.259

### C[Si](C)(C)O[C@@H]1CCCSCC1, C9H20OSSi

32
C[Si](C)(C)O[C@@H]1CCCSCC1
Si 0.854 -0.588 1.541
H 0.864 1.642 -0.005
C 0.228 0.956 -0.580
H -1.262 2.278 -1.351
H 0.802 1.870 -2.418
H 0.848 -2.643 2.908
H -3.197 -0.889 -2.060
H -2.458 -0.003 0.255
H -3.254 1.115 -0.834
H 0.373 -1.153 -2.515
C 0.494 -2.370 1.913
S -1.480 0.089 -3.341
H -1.332 2.072 0.387
H -0.578 -2.565 1.872
C -1.191 1.536 -0.555
H 0.796 -0.112 -3.868
H 3.210 -0.908 0.869
H 0.983 -3.024 1.191
H -1.080 0.384 2.745
C 0.857 0.877 -1.967
O 0.256 -0.333 0.026
C 0.000 0.537 2.760
H 0.193 1.588 2.541
H 3.103 -0.418 2.561
C -2.340 0.539 -0.686
H 0.351 0.345 3.776
C 2.687 -0.252 1.566
C 0.262 -0.147 -2.919
H -1.603 -1.339 -1.466
H 2.909 0.779 1.287
H 1.916 0.636 -1.836
C -2.213 -0.501 -1.798

Rotational constants (GHz): 1.236, 0.426, 0.400

### CSc1cc2c(nn1)[C@@H](/C=C/c1ccncn1)CC2, C14H14N4S

33
CSc1cc2c(nn1)[C@@H](/C=C/c1ccncn1)CC2
H -3.046 -0.369 1.910
C -0.457 -1.135 -2.999
H -1.068 -2.226 1.517
H 1.553 -2.092 -5.929
H 2.913 1.780 0.735
C -1.211 -1.247 1.057
H 1.024 0.265 0.390
H -0.755 -0.043 2.852
H -3.303 -1.773 0.871
C 1.321 -2.064 -4.867
H -3.849 -0.014 -0.689
S -0.172 -1.073 -4.728
C -1.792 -0.537 -1.158
C -0.856 -1.273 -0.406
C -2.711 -0.867 1.002
H -2.256 0.072 -3.178
N 0.907 1.716 3.426
N 0.395 -1.813 -2.242
C 3.179 2.919 2.545
C 0.639 0.443 1.386
H 2.135 -1.605 -4.315
C 1.610 2.596 4.130
C -2.853 0.018 -0.252
C 2.532 2.016 1.717
H 1.147 -3.066 -4.490
H 4.087 3.416 2.227
H -2.622 1.059 -0.018
C 1.371 1.417 2.202
C -1.595 -0.459 -2.505
H 1.231 2.832 5.115
N 0.194 -1.884 -0.909
N 2.730 3.224 3.764
C -0.422 -0.232 1.837

Rotational constants (GHz): 0.607, 0.165, 0.140

### CSc1cc2c(nn1)[C@@H](/C=C\c1ccncn1)CC2, C14H14N4S

33
CSc1cc2c(nn1)[C@@H](/C=C\c1ccncn1)CC2
C 0.020 -0.249 0.382
C 1.416 0.081 0.796
C -2.073 0.895 0.126
C 2.479 -2.205 0.728
H -1.573 4.446 -3.578
H 0.513 -4.747 0.279
H -2.755 -1.095 0.472
H -3.035 -0.026 1.844
C 3.707 -2.868 0.675
H -0.682 0.017 2.410
C -0.715 0.909 -0.245
H 3.402 -0.331 1.242
H -2.516 5.910 -3.195
H -0.806 -1.654 1.842
C -2.868 1.889 -0.365
C 3.693 -4.236 0.471
H -3.921 1.983 -0.133
N 1.332 -2.891 0.588
S -3.209 4.133 -1.846
C -0.923 -0.613 1.552
N -0.158 1.813 -1.018
C -1.984 5.057 -2.781
H 4.613 -4.803 0.422
N 2.558 -4.927 0.327
C 1.442 -4.203 0.392
H -1.182 5.390 -2.130
C -2.335 -0.264 1.044
H 0.032 -1.088 -0.317
C 2.451 -0.758 0.947
H 1.604 1.131 0.991
N -0.938 2.800 -1.509
H 4.635 -2.328 0.787
C -2.226 2.832 -1.199

Rotational constants (GHz): 1.068, 0.133, 0.125